**Bond lengths and angles, computed (isolated molecules, atoms numbered as in the SMILES, hydrogens last)**

CBP(C)C

| bond | length (Å) |
| --- | --- |
| C1-B2 | 1.566 |
| B2-P3 | 1.844 |
| P3-C4 | 1.833 |
| P3-C5 | 1.832 |
| C1-H6 | 1.091 |
| C1-H7 | 1.095 |
| C1-H8 | 1.089 |
| B2-H9 | 1.196 |
| C4-H10 | 1.088 |
| C4-H11 | 1.088 |
| C4-H12 | 1.089 |
| C5-H13 | 1.088 |
| C5-H14 | 1.089 |
| C5-H15 | 1.088 |

| angle | value (degrees) |
| --- | --- |
| C1-B2-P3 | 123.6 |
| B2-P3-C4 | 111.3 |
| B2-P3-C5 | 110.3 |
| C4-P3-C5 | 104.7 |

CBc1ccc(F)cc1

| bond | length (Å) |
| --- | --- |
| C1-B2 | 1.561 |
| B2-C3 | 1.545 |
| C3:C4 | 1.405 |
| C4:C5 | 1.388 |
| C5:C6 | 1.384 |
| C6-F7 | 1.340 |
| C6:C8 | 1.385 |
| C8:C9 | 1.387 |
| C9:C3 | 1.405 |
| C1-H10 | 1.094 |
| C1-H11 | 1.093 |
| C1-H12 | 1.088 |
| B2-H13 | 1.198 |
| C4-H14 | 1.082 |
| C5-H15 | 1.080 |
| C8-H16 | 1.080 |
| C9-H17 | 1.081 |

| angle | value (degrees) |
| --- | --- |
| C1-B2-C3 | 125.2 |
| B2-C3-C4 | 119.7 |
| B2-C3-C9 | 122.8 |
| C4-C3-C9 | 117.5 |
| C3-C4-C5 | 121.9 |
| C4-C5-C6 | 117.9 |
| C5-C6-F7 | 118.7 |
| C5-C6-C8 | 122.8 |
| F7-C6-C8 | 118.6 |
| C6-C8-C9 | 118.1 |
| C8-C9-C3 | 121.8 |